Computed conformers (gas phase, atoms numbered as in the SMILES, hydrogens last, machine-learned potential, ±0.004 eV)

CNc1ccc(NC)c(C(/N=C/c2ncncc2C=O)=N\O)c1:

conformer: shape, relative energy (eV)
- 1: C1-N2-C3-C4 -19°; C5-C6-N7-C8 -9°; C6-C9-C10-N11 129°; C9-C10-N11-C12 -136°; N11-C12-C13-N14 158°; hydrogen bond N7-H···O22 1.98 Å, 0.000
- 2: C1-N2-C3-C4 167°; C5-C6-N7-C8 -8°; C6-C9-C10-N11 132°; C9-C10-N11-C12 -137°; N11-C12-C13-N14 -163°; hydrogen bond N7-H···O22 1.96 Å, 0.015
- 3: C1-N2-C3-C4 -17°; C5-C6-N7-C8 -14°; C6-C9-C10-N11 -45°; C9-C10-N11-C12 -136°; N11-C12-C13-N14 -158°; hydrogen bond N7-H···N11 2.10 Å, 0.035
- 4: C1-N2-C3-C4 19°; C5-C6-N7-C8 114°; C6-C9-C10-N11 -53°; C9-C10-N11-C12 141°; N11-C12-C13-N14 -156°, 0.159
- 5: C1-N2-C3-C4 164°; C5-C6-N7-C8 -13°; C6-C9-C10-N11 81°; C9-C10-N11-C12 138°; N11-C12-C13-N14 164°, 0.163

CNc1ccc(NC)c(C(/N=C\c2ncncc2C=O)=N/O)c1:

- 1: C1-N2-C3-C4 25°; C5-C6-N7-C8 -11°; C6-C9-C10-N11 141°; C9-C10-N11-C12 -57°; N11-C12-C13-N14 -62°; hydrogen bond N7-H···N21 2.08 Å, 0.000
- 2: C1-N2-C3-C4 19°; C5-C6-N7-C8 -21°; C6-C9-C10-N11 -157°; C9-C10-N11-C12 62°; N11-C12-C13-N14 -128°; hydrogen bond N7-H···N21 1.96 Å, 0.008
- 3: C1-N2-C3-C4 21°; C5-C6-N7-C8 -10°; C6-C9-C10-N11 -180°; C9-C10-N11-C12 111°; N11-C12-C13-N14 -65°; hydrogen bond N7-H···N21 1.93 Å, 0.084
- 4: C1-N2-C3-C4 21°; C5-C6-N7-C8 20°; C6-C9-C10-N11 35°; C9-C10-N11-C12 91°; N11-C12-C13-N14 104°; hydrogen bond N7-H···N11 2.06 Å, 0.124

CNc1ccc(NC)c(C(/N=C\c2ncncc2C=O)=N\O)c1:

- 1: C1-N2-C3-C4 -18°; C5-C6-N7-C8 -3°; C6-C9-C10-N11 121°; C9-C10-N11-C12 -43°; N11-C12-C13-N14 118°; hydrogen bond N7-H···O22 2.03 Å, 0.000
- 2: C1-N2-C3-C4 -19°; C5-C6-N7-C8 -1°; C6-C9-C10-N11 125°; C9-C10-N11-C12 -124°; N11-C12-C13-N14 -119°; hydrogen bond N7-H···O22 2.00 Å, 0.014
- 3: C1-N2-C3-C4 -19°; C5-C6-N7-C8 1°; C6-C9-C10-N11 -125°; C9-C10-N11-C12 124°; N11-C12-C13-N14 119°; hydrogen bond N7-H···O22 2.00 Å, 0.015
- 4: C1-N2-C3-C4 160°; C5-C6-N7-C8 10°; C6-C9-C10-N11 -126°; C9-C10-N11-C12 74°; N11-C12-C13-N14 81°; hydrogen bond N7-H···O22 2.00 Å, 0.081

CNc1ccc(NC)c(C(=N/O)/N=C/c2ncncc2C=O)c1:

- 1: C1-N2-C3-C4 -165°; C5-C6-N7-C8 10°; C6-C9-C10-N11 10°; C10-N11-O12-H34 -177°; C9-C10-N13-C14 101°; hydrogen bond N7-H···N11 1.94 Å, 0.000
- 2: C1-N2-C3-C4 -166°; C5-C6-N7-C8 -10°; C6-C9-C10-N11 -8°; C10-N11-O12-H34 177°; C9-C10-N13-C14 -96°; hydrogen bond N7-H···N11 1.94 Å, 0.001
- 3: C1-N2-C3-C4 162°; C5-C6-N7-C8 12°; C6-C9-C10-N11 25°; C10-N11-O12-H34 -175°; C9-C10-N13-C14 123°; hydrogen bond N7-H···N11 2.00 Å, 0.045
- 4: C1-N2-C3-C4 -164°; C5-C6-N7-C8 21°; C6-C9-C10-N11 147°; C10-N11-O12-H34 177°; C9-C10-N13-C14 -108°; hydrogen bond N7-H···N13 2.09 Å, 0.118
- 5: C1-N2-C3-C4 20°; C5-C6-N7-C8 19°; C6-C9-C10-N11 145°; C10-N11-O12-H34 176°; C9-C10-N13-C14 -87°; hydrogen bond N7-H···N13 2.16 Å, 0.137